# Computed proton affinities (isolated molecules, 298.15 K, ±0.02 eV)

## NC(Cl)C(=O)OCO

| ion formed | atom | proton affinity (eV) |
| --- | --- | --- |
| [NH3+]C(Cl)C(=O)OCO | N | 8.789 |
| NC(Cl)C(=[OH+])OCO | O | 8.485 |

## COCN1CC1C1CO1

| ion formed | atom | proton affinity (eV) |
| --- | --- | --- |
| COC[NH+]1CC1C1CO1 | N | 9.823 |
| C[OH+]CN1CC1C1CO1 | O | 8.950 |

## ClC1CCOC1

| ion formed | atom | proton affinity (eV) |
| --- | --- | --- |
| ClC1CC[OH+]C1 | O | 8.352 |

## C#CCC(=O)N(C)CO

| ion formed | atom | proton affinity (eV) |
| --- | --- | --- |
| C#CCC(=[OH+])N(C)CO | O | 9.314 |

## CC(=O)C(=O)CS(C)=O

| ion formed | atom | proton affinity (eV) |
| --- | --- | --- |
| CC(=O)C(=O)CS(C)=[OH+] | O | 9.226 |

## Fc1cccc(Cl)n1

| ion formed | atom | proton affinity (eV) |
| --- | --- | --- |
| Fc1cccc(Cl)[nH+]1 | N | 8.905 |

## Oc1nc[nH]n1

| ion formed | atom | proton affinity (eV) |
| --- | --- | --- |
| Oc1n[nH]c[nH+]1 | N | 9.239 |
| Oc1nc[nH][nH+]1 | N | 8.932 |
| [OH2+]c1nc[nH]n1 | O | 7.296 |

## C=CC=CC(=O)B(O)O

| ion formed | atom | proton affinity (eV) |
| --- | --- | --- |
| C=CC=CC(=[OH+])B(O)O | O | 9.092 |

## NCNC(=O)OCBr

| ion formed | atom | proton affinity (eV) |
| --- | --- | --- |
| [NH3+]CNC(=O)OCBr | N | 9.382 |
| NCNC(=[OH+])OCBr | O | 9.180 |

## CS(=O)(=O)CC(O)C#N

| ion formed | atom | proton affinity (eV) |
| --- | --- | --- |
| CS(=O)(=[OH+])CC(O)C#N | O | 8.192 |
| CS(=O)(=O)CC(O)C#[NH+] | N | 8.144 |

## CC(O)S(C)=O

| ion formed | atom | proton affinity (eV) |
| --- | --- | --- |
| CC(O)S(C)=[OH+] | O | 9.110 |